One bond to hydrogen stretched or pressed, computed positions (Å) and forces (eV/Å, ±0.009). Atoms in the order of the SMILES, hydrogens last

| molecule | bond | relaxed length (Å) | length (Å) | force on H, away from its neighbour (eV/Å) | energy above the relaxed shape (eV) |
| --- | --- | --- | --- | --- | --- |
| C[S@](=O)[C@H](CN)CB(O)O | C5–H15 | 1.097 | 0.965 | 6.085 | 0.350 |
| CSC/C(=N/O)C(F)F | C3–H14 | 1.088 | 1.196 | -2.689 | 0.162 |
| NC/C=N/C[SiH3] | C3–H11 | 1.097 | 1.317 | -3.617 | 0.491 |
| N#Cc1ccc(C/C=C\OC(F)(F)F)cc1 | C9–H22 | 1.078 | 0.992 | 3.949 | 0.156 |
| BrCCCOc1ccccc1 | C4–H16 | 1.092 | 1.201 | -2.534 | 0.153 |
| C#CCC(O)(O)C#C | C1–H9 | 1.062 | 1.380 | -5.511 | 1.172 |
| CC(=O)/C=C/C=C\C=C\Cc1ccccc1 | C7–H23 | 1.085 | 0.955 | 6.547 | 0.374 |
| N#Cc1ccc(-c2ccc(C#N)cc2)cc1 | C5–H18 | 1.081 | 1.297 | -4.195 | 0.554 |

**C[S@](=O)[C@H](CN)CB(O)O**

Positions:
C1 -0.909 2.301 1.142
S2 -0.441 1.478 -0.378
O3 -1.732 1.283 -1.119
C4 -0.041 -0.166 0.301
C5 0.959 -0.071 1.447
N6 2.099 0.756 1.065
C7 0.464 -1.051 -0.850
B8 -0.628 -1.742 -1.779
O9 -1.812 -1.201 -2.128
O10 -0.304 -2.988 -2.242
H11 -1.610 1.677 1.693
H12 -0.015 2.522 1.721
H13 -1.396 3.222 0.833
H14 -0.998 -0.532 0.682
H15 1.193 -0.974 1.696
H16 0.488 0.387 2.318
H17 2.764 0.813 1.823
H18 2.587 0.343 0.280
H19 1.072 -1.853 -0.423
H20 1.144 -0.477 -1.488
H21 -1.927 -0.285 -1.807
H22 -0.993 -3.320 -2.823

Forces:
C1 0.050 0.008 -0.005
S2 -0.045 -0.029 0.011
O3 0.011 0.007 -0.005
C4 -0.069 0.138 -0.041
C5 -1.559 5.390 -1.406
N6 0.097 0.119 -0.054
C7 0.001 -0.038 0.032
B8 0.014 0.013 0.016
O9 -0.009 0.000 -0.001
O10 -0.010 -0.013 -0.019
H11 -0.014 -0.012 0.012
H12 -0.022 -0.009 -0.013
H13 -0.005 0.015 -0.004
H14 0.005 -0.003 -0.011
H15 1.551 -5.680 1.538
H16 -0.029 0.087 -0.054
H17 0.009 -0.006 0.002
H18 0.000 -0.005 0.009
H19 0.002 0.000 -0.008
H20 0.009 0.011 -0.004
H21 0.004 0.006 0.001
H22 0.009 -0.002 0.005

**CSC/C(=N/O)C(F)F**

Positions:
C1 -0.717 0.343 -2.366
S2 -0.549 1.664 -1.156
C3 -1.033 0.740 0.329
C4 0.057 -0.175 0.771
N5 -0.010 -1.400 0.412
O6 1.102 -2.126 0.854
C7 1.209 0.354 1.592
F8 1.202 1.708 1.578
F9 1.046 -0.030 2.884
H10 -0.122 -0.520 -2.079
H11 -0.347 0.735 -3.311
H12 -1.759 0.054 -2.480
H13 -1.935 0.169 0.122
H14 -1.267 1.558 1.170
H15 0.925 -3.005 0.512
H16 2.176 0.003 1.247

Forces:
C1 -0.021 -0.005 0.014
S2 -0.009 0.045 0.062
C3 -0.470 1.703 1.682
C4 -0.011 0.063 0.061
N5 -0.011 0.008 0.001
O6 -0.012 -0.010 -0.015
C7 0.001 0.032 -0.018
F8 0.020 -0.021 0.005
F9 -0.001 -0.004 0.015
H10 0.009 -0.017 0.000
H11 0.001 0.010 -0.006
H12 0.009 -0.007 0.004
H13 -0.031 0.044 0.053
H14 0.523 -1.859 -1.871
H15 0.002 0.019 0.012
H16 0.003 -0.003 -0.002

**NC/C=N/C[SiH3]**

Positions:
N1 -0.632 -2.263 -1.470
C2 0.279 -2.214 -0.344
C3 0.276 -0.948 0.468
N4 -0.503 0.017 0.205
C5 -0.405 1.210 1.026
Si6 0.311 2.610 -0.008
H7 -0.412 -1.503 -2.103
H8 -1.568 -2.060 -1.143
H9 0.060 -3.047 0.329
H10 1.298 -2.388 -0.700
H11 1.123 -0.895 1.475
H12 0.205 1.058 1.927
H13 -1.408 1.500 1.344
H14 -0.529 2.846 -1.196
H15 1.674 2.243 -0.441
H16 0.374 3.843 0.803

Forces:
N1 0.020 0.075 0.011
C2 0.175 -0.126 0.115
C3 1.759 0.416 2.279
N4 0.479 -0.253 0.407
C5 -0.066 0.097 -0.042
Si6 0.020 -0.010 -0.016
H7 -0.004 -0.024 0.008
H8 -0.017 -0.010 0.005
H9 0.006 0.022 0.002
H10 -0.017 0.014 0.014
H11 -2.324 -0.164 -2.767
H12 0.000 -0.050 -0.029
H13 -0.016 0.004 0.001
H14 -0.004 0.004 0.002
H15 -0.005 0.002 0.002
H16 -0.004 0.003 0.008

**N#Cc1ccc(C/C=C\OC(F)(F)F)cc1**

Positions:
N1 0.570 5.123 -2.731
C2 0.291 4.190 -2.105
C3 -0.053 3.034 -1.328
C4 0.889 2.019 -1.133
C5 0.552 0.905 -0.384
C6 -0.718 0.783 0.185
C7 -1.063 -0.439 1.003
C8 -0.985 -1.694 0.186
C9 -0.041 -2.617 0.301
O10 0.974 -2.457 1.237
C11 1.834 -3.490 1.345
F12 2.722 -3.182 2.267
F13 1.222 -4.620 1.696
F14 2.474 -3.731 0.199
C15 -1.648 1.799 -0.018
C16 -1.325 2.922 -0.770
H17 1.873 2.114 -1.569
H18 1.279 0.117 -0.238
H19 -2.071 -0.328 1.404
H20 -0.380 -0.513 1.849
H21 -1.730 -1.857 -0.581
H22 0.011 -3.437 -0.255
H23 -2.635 1.716 0.417
H24 -2.049 3.708 -0.925

Forces:
N1 0.015 0.054 -0.041
C2 -0.025 -0.065 0.055
C3 0.038 -0.013 -0.019
C4 -0.019 0.021 0.000
C5 0.006 0.010 -0.012
C6 -0.013 0.000 0.010
C7 -0.001 -0.026 -0.026
C8 -0.013 0.081 0.044
C9 -0.216 3.152 2.114
O10 0.057 0.010 0.071
C11 -0.034 0.071 -0.009
F12 0.008 -0.008 0.016
F13 -0.006 -0.005 -0.005
F14 -0.007 -0.014 -0.015
C15 -0.012 -0.001 0.009
C16 -0.009 0.009 -0.004
H17 0.001 -0.002 0.000
H18 0.003 -0.007 0.007
H19 0.003 0.004 0.003
H20 -0.003 0.000 0.002
H21 0.006 -0.004 0.006
H22 0.210 -3.268 -2.207
H23 0.010 0.000 -0.003
H24 -0.004 0.002 0.002

**BrCCCOc1ccccc1**

Positions:
Br1 1.646 3.492 1.371
C2 2.637 1.863 0.958
C3 2.407 1.414 -0.468
C4 0.987 0.977 -0.743
O5 0.720 -0.127 0.110
C6 -0.513 -0.699 0.027
C7 -1.530 -0.248 -0.809
C8 -2.755 -0.916 -0.813
C9 -2.968 -2.021 -0.003
C10 -1.941 -2.463 0.829
C11 -0.720 -1.809 0.847
H12 2.296 1.124 1.674
H13 3.677 2.108 1.140
H14 3.074 0.571 -0.660
H15 2.672 2.213 -1.161
H16 0.867 0.644 -1.891
H17 0.287 1.790 -0.536
H18 -1.390 0.609 -1.447
H19 -3.543 -0.561 -1.462
H20 -3.919 -2.533 -0.016
H21 -2.091 -3.322 1.467
H22 0.087 -2.139 1.485

Forces:
Br1 -0.007 -0.004 -0.006
C2 -0.009 0.004 0.033
C3 0.002 -0.031 -0.101
C4 -0.201 -0.774 -2.079
O5 0.038 0.136 -0.165
C6 -0.019 -0.019 -0.008
C7 -0.025 0.011 0.003
C8 0.022 -0.025 0.017
C9 0.014 0.013 0.001
C10 0.026 0.026 -0.009
C11 -0.045 -0.017 0.002
H12 0.001 -0.001 -0.005
H13 -0.006 -0.001 -0.009
H14 0.008 -0.004 -0.004
H15 -0.004 -0.002 0.010
H16 0.246 0.730 2.414
H17 -0.036 -0.037 -0.098
H18 0.004 0.002 -0.002
H19 -0.009 0.004 -0.007
H20 -0.005 0.000 0.001
H21 -0.004 -0.007 0.007
H22 0.009 -0.004 0.005

**C#CCC(O)(O)C#C**

Positions:
C1 -0.623 2.694 1.184
C2 -0.076 1.859 0.509
C3 0.572 0.795 -0.250
C4 -0.174 -0.535 -0.073
O5 -1.410 -0.377 -0.720
O6 -0.346 -0.856 1.279
C7 0.599 -1.636 -0.674
C8 1.222 -2.515 -1.211
H9 -1.245 3.678 1.926
H10 1.593 0.659 0.101
H11 0.599 1.038 -1.311
H12 -1.893 -1.201 -0.615
H13 -0.730 -0.075 1.698
H14 1.770 -3.298 -1.672

Forces:
C1 -2.585 4.064 3.099
C2 0.089 -0.131 -0.122
C3 0.006 -0.021 -0.035
C4 -0.012 -0.001 0.026
O5 -0.003 0.022 -0.014
O6 0.001 0.008 0.002
C7 0.032 -0.041 -0.031
C8 -0.036 0.053 0.040
H9 2.486 -3.923 -2.967
H10 0.016 0.003 0.002
H11 -0.004 -0.003 0.018
H12 -0.003 -0.012 0.004
H13 0.003 -0.006 -0.010
H14 0.012 -0.014 -0.012

**CC(=O)/C=C/C=C\C=C\Cc1ccccc1**

Positions:
C1 4.383 -2.374 2.294
C2 3.177 -1.774 1.618
O3 2.506 -2.407 0.826
C4 2.857 -0.373 1.976
C5 1.793 0.257 1.445
C6 1.434 1.619 1.761
C7 0.376 2.286 1.247
C8 -0.581 1.764 0.295
C9 -1.603 2.498 -0.170
C10 -2.635 2.030 -1.158
C11 -2.458 0.604 -1.599
C12 -1.661 0.296 -2.700
C13 -1.450 -1.026 -3.076
C14 -2.034 -2.059 -2.350
C15 -2.832 -1.761 -1.252
C16 -3.042 -0.437 -0.880
H17 5.273 -1.795 2.045
H18 4.512 -3.403 1.978
H19 4.261 -2.328 3.377
H20 3.504 0.134 2.684
H21 1.188 -0.308 0.746
H22 2.072 2.135 2.468
H23 0.238 3.188 1.529
H24 -0.466 0.744 -0.052
H25 -1.711 3.520 0.180
H26 -3.625 2.160 -0.711
H27 -2.611 2.692 -2.028
H28 -1.199 1.098 -3.262
H29 -0.827 -1.250 -3.930
H30 -1.867 -3.086 -2.639
H31 -3.291 -2.558 -0.683
H32 -3.658 -0.209 -0.020

Forces:
C1 -0.007 0.032 0.007
C2 0.016 0.005 0.036
O3 -0.012 -0.024 -0.026
C4 -0.009 0.021 -0.002
C5 0.055 0.013 0.046
C6 0.009 -0.146 -0.051
C7 0.904 -5.940 -1.881
C8 0.042 -0.165 -0.027
C9 0.006 0.027 0.001
C10 -0.001 -0.001 0.008
C11 -0.002 0.032 -0.002
C12 -0.012 -0.042 0.006
C13 0.011 0.025 -0.003
C14 0.013 0.011 -0.008
C15 -0.024 0.012 0.015
C16 0.014 -0.036 -0.009
H17 -0.003 0.001 0.002
H18 0.003 -0.024 -0.007
H19 0.003 -0.004 -0.010
H20 -0.010 -0.005 -0.009
H21 -0.010 -0.002 -0.011
H22 -0.005 0.009 -0.004
H23 -0.947 6.180 1.942
H24 -0.018 0.014 -0.007
H25 -0.009 0.005 -0.002
H26 -0.001 -0.004 -0.004
H27 0.000 0.004 0.001
H28 0.006 0.012 -0.008
H29 -0.004 -0.003 0.002
H30 -0.002 -0.015 -0.001
H31 0.004 0.003 -0.002
H32 -0.008 0.005 0.007

**N#Cc1ccc(-c2ccc(C#N)cc2)cc1**

Positions:
N1 4.140 2.180 3.953
C2 3.357 1.769 3.205
C3 2.388 1.259 2.279
C4 2.517 -0.038 1.780
C5 1.577 -0.526 0.884
C6 0.500 0.264 0.475
C7 -0.500 -0.262 -0.477
C8 -0.104 -1.063 -1.552
C9 -1.036 -1.559 -2.450
C10 -2.388 -1.259 -2.279
C11 -3.358 -1.772 -3.203
N12 -4.140 -2.188 -3.948
C13 -2.798 -0.463 -1.209
C14 -1.857 0.031 -0.319
C15 0.383 1.560 0.984
C16 1.318 2.059 1.878
H17 3.342 -0.655 2.101
H18 1.687 -1.741 0.445
H19 0.945 -1.279 -1.701
H20 -0.724 -2.169 -3.285
H21 -3.847 -0.242 -1.077
H22 -2.180 0.629 0.520
H23 -0.432 2.192 0.659
H24 1.230 3.066 2.260

Forces:
N1 -0.011 -0.006 -0.013
C2 0.012 0.003 0.012
C3 -0.032 -0.028 -0.032
C4 0.029 -0.175 -0.059
C5 0.367 -3.527 -1.230
C6 -0.049 -0.222 -0.125
C7 -0.026 0.003 -0.004
C8 -0.012 0.006 -0.031
C9 -0.004 0.004 0.009
C10 -0.006 -0.005 -0.002
C11 0.046 0.019 0.043
N12 -0.043 -0.020 -0.042
C13 0.006 0.007 0.005
C14 0.033 -0.011 -0.015
C15 0.075 0.004 0.046
C16 -0.018 0.034 -0.003
H17 0.020 -0.010 0.009
H18 -0.358 3.927 1.430
H19 0.007 0.000 0.000
H20 -0.002 0.002 0.000
H21 -0.011 -0.002 -0.002
H22 -0.012 0.011 0.012
H23 -0.008 -0.013 -0.009
H24 -0.004 -0.002 0.001